**Computed enthalpies of isomers of C17H30N4OS (gas phase, 298.15 K, ±0.014 eV)**

isomer                                                      ΔH relative to the lowest isomer listed (eV)
O=C(N[C@@]12CNCCS[C@@H]1CN2)[C@@H]1CC[C@@H]2CCCC[C@@H]2NC1  0.280
O=C(N[C@@]12CNCCS[C@@H]1CN2)[C@H]1CC[C@H]2CCCC[C@H]2NC1     0.210
O=C(N[C@@]12CNCCS[C@H]1CN2)[C@@H]1CC[C@@H]2CCCC[C@H]2NC1    0.112
O=C(N[C@@]12CNCCS[C@@H]1CN2)[C@@H]1CC[C@@H]2CCCC[C@H]2NC1   0.000